Bond dissociation enthalpy by substituent, calculated (isolated molecules, 298.15 K, from a machine-learned potential, ±0.5 kcal/mol)

substituent,molecule,product,bond dissociation enthalpy (kcal/mol)
isopropenyl,C=C(C)C(CC=O)(OC)OC,C=C(C)[C](OC)OC + [CH2]C=O,70.0
methylsulfinyl,COC(CC=O)(OC)S(C)=O,CO[C](OC)S(C)=O + [CH2]C=O,78.4
oxiranyl,COC(CC=O)(OC)C1CO1,CO[C](OC)C1CO1 + [CH2]C=O,78.9
allyl,C=CCC(CC=O)(OC)OC,C=CC[C](OC)OC + [CH2]C=O,79.8
amino,COC(N)(CC=O)OC,CO[C](N)OC + [CH2]C=O,80.2
H,COC(CC=O)OC,CO[CH]OC + [CH2]C=O,81.1

substituent,molecule,product,bond dissociation enthalpy (kcal/mol)
benzyl,SCCC(Cl)Cc1ccccc1,S[CH]CC(Cl)Cc1ccccc1 + [H],94.2
cyanomethyl,N#CCC(Cl)CCS,N#CCC(Cl)C[CH]S + [H],94.4
propargyl,C#CCC(Cl)CCS,C#CCC(Cl)C[CH]S + [H],94.5
hydroxymethyl,OCC(Cl)CCS,OCC(Cl)C[CH]S + [H],94.7
H,SCCCCl,S[CH]CCCl + [H],94.8
trimethylsilyl,C[Si](C)(C)C(Cl)CCS,C[Si](C)(C)C(Cl)C[CH]S + [H],94.9

substituent,molecule,product,bond dissociation enthalpy (kcal/mol)
dimethylamino,C=CCNS(=O)(=O)CN(C)C,C=CCNS(=O)(=O)[CH]N(C)C + [H],90.0
ethynyl,C#CCS(=O)(=O)NCC=C,C#C[CH]S(=O)(=O)NCC=C + [H],91.1
phenyl,C=CCNS(=O)(=O)Cc1ccccc1,C=CCNS(=O)(=O)[CH]c1ccccc1 + [H],92.0
amino,C=CCNS(=O)(=O)CN,C=CCNS(=O)(=O)[CH]N + [H],92.5
cyclopropyl,C=CCNS(=O)(=O)CC1CC1,C=CCNS(=O)(=O)[CH]C1CC1 + [H],97.6
acetyl,C=CCNS(=O)(=O)CC(C)=O,C=CCNS(=O)(=O)[CH]C(C)=O + [H],97.7
carboxy,C=CCNS(=O)(=O)CC(=O)O,C=CCNS(=O)(=O)[CH]C(=O)O + [H],98.4
isopropyl,C=CCNS(=O)(=O)CC(C)C,C=CCNS(=O)(=O)[CH]C(C)C + [H],99.9
ethyl,C=CCNS(=O)(=O)CCC,C=CCNS(=O)(=O)[CH]CC + [H],100.0
fluoro,C=CCNS(=O)(=O)CF,C=CCNS(=O)(=O)[CH]F + [H],100.5
hydroxymethyl,C=CCNS(=O)(=O)CCO,C=CCNS(=O)(=O)[CH]CO + [H],100.9
methylsulfonyl,C=CCNS(=O)(=O)CS(C)(=O)=O,C=CCNS(=O)(=O)[CH]S(C)(=O)=O + [H],101.5